**Electron affinities of radicals, calculated (isolated molecules, 298.15 K, from a machine-learned potential, ±1.8 kJ/mol)**

radical: anion, electron affinity (kJ/mol)
- COC=CO[O]: COC=CO[O-], 160.1